# Geometry and vibrations, computed (isolated molecules, Å, at the energy minimum)

## CC(=O)OC[P@](C)c1nc(S(C)(=O)=O)nc2ccccc12, C13H15N2O4PS

Vibrational wavenumbers, cm⁻¹: 27, 34, 54, 63, 72, 95, 97, 112, 118, 139, 164, 176, 177, 198, 222, 235, 248, 271, 285, 318, 329, 353, 371, 392, 436, 468, 480, 517, 526, 537, 542, 602, 608, 619, 649, 689, 706, 714, 734, 774, 781, 804, 820, 851, 875, 892, 892, 911, 960, 975, 979, 985, 1004, 1012, 1014, 1039, 1064, 1075, 1128, 1166, 1176, 1215, 1245, 1276, 1298, 1310, 1323, 1327, 1343, 1347, 1375, 1383, 1411, 1414, 1448, 1454, 1463, 1466, 1471, 1486, 1487, 1490, 1525, 1573, 1608, 1660, 1793, 3045, 3056, 3063, 3068, 3131, 3134, 3141, 3155, 3166, 3176, 3186, 3189, 3195, 3208, 3218
Zero-point energy: 169.9 kcal/mol
Entropy at 298.15 K (vibrations below 60 cm^-1 counted as 60): 627.5 J/(mol K)
Rotational constants (GHz): 0.326, 0.261, 0.196

36
C13H15N2O4PS
C -3.0332 -1.5004 -0.0202
C -1.9382 -1.2558 0.9670
O -0.9470 -1.9270 1.1001
O -2.1812 -0.1444 1.7053
C -1.1689 0.2193 2.6478
P 0.0142 1.5116 2.0416
C -1.1653 2.6917 1.3000
C 0.5872 0.6259 0.5307
N -0.0329 0.8698 -0.6077
C 0.3870 0.1632 -1.6831
S -0.5821 0.4636 -3.1689
C -0.7399 2.2202 -3.1823
O 0.1740 0.0611 -4.3101
O -1.8817 -0.0964 -2.9235
N 1.3209 -0.7335 -1.7650
C 1.9835 -0.9924 -0.5993
C 3.0086 -1.9619 -0.6046
C 3.6841 -2.2373 0.5565
C 3.3722 -1.5528 1.7523
C 2.3808 -0.6049 1.7762
C 1.6587 -0.3124 0.5968
H -3.0888 -2.5635 -0.2302
H -2.7858 -0.9769 -0.9449
H -3.9823 -1.1269 0.3517
H -1.6945 0.6422 3.5024
H -0.6124 -0.6627 2.9605
H -1.6934 3.1893 2.1133
H -1.8734 2.1990 0.6393
H -0.6098 3.4434 0.7423
H -1.3482 2.4416 -4.0567
H 0.2472 2.6624 -3.2848
H -1.2319 2.5405 -2.2701
H 3.2286 -2.4651 -1.5344
H 4.4676 -2.9816 0.5602
H 3.9241 -1.7778 2.6533
H 2.1524 -0.0709 2.6883

## CC[C@H]1CNC[C@@H](Nc2nc(C(C)(C)C)cs2)[C@H]1CNCCO, C17H32N4OS

Vibrational wavenumbers, cm⁻¹: 18, 28, 38, 47, 58, 79, 83, 92, 107, 117, 118, 156, 166, 205, 215, 228, 233, 256, 273, 276, 280, 298, 307, 311, 322, 323, 329, 347, 372, 386, 402, 417, 446, 463, 480, 508, 524, 550, 565, 593, 606, 617, 695, 704, 720, 736, 752, 772, 786, 814, 823, 840, 870, 873, 903, 910, 916, 948, 956, 957, 960, 965, 978, 989, 1009, 1018, 1045, 1052, 1052, 1064, 1079, 1099, 1119, 1121, 1128, 1138, 1159, 1168, 1178, 1195, 1218, 1226, 1247, 1252, 1254, 1269, 1272, 1286, 1298, 1304, 1322, 1329, 1346, 1350, 1356, 1362, 1378, 1386, 1392, 1393, 1399, 1408, 1413, 1420, 1423, 1424, 1426, 1449, 1478, 1482, 1492, 1495, 1496, 1496, 1502, 1505, 1506, 1507, 1509, 1511, 1512, 1514, 1516, 1524, 1525, 1566, 1575, 2946, 2951, 2993, 3002, 3011, 3026, 3027, 3031, 3033, 3036, 3038, 3039, 3053, 3079, 3085, 3086, 3089, 3101, 3102, 3103, 3106, 3110, 3112, 3115, 3120, 3124, 3126, 3265, 3546, 3549, 3554, 3723
Zero-point energy: 307.8 kcal/mol
Entropy at 298.15 K (vibrations below 60 cm^-1 counted as 60): 693.4 J/(mol K)
Rotational constants (GHz): 0.360, 0.154, 0.139

55
C17H32N4OS
C 1.2810 -0.1870 5.2260
C 0.9392 -0.1061 3.7428
C -0.2544 -1.0041 3.3821
C -1.5700 -0.2905 3.6978
N -1.7870 0.7722 2.7216
C -2.0208 0.2172 1.3960
C -0.7371 -0.4568 0.9216
N 0.3188 0.5429 0.6978
C 0.1950 1.3164 -0.4436
N -0.4034 0.9219 -1.5264
C -0.2712 1.8636 -2.5341
C -0.8853 1.5521 -3.8749
C -0.6537 2.6942 -4.8577
C -0.2447 0.2712 -4.4182
C -2.3887 1.3285 -3.6922
C 0.4264 2.9780 -2.1898
S 0.9566 2.8743 -0.5498
C -0.3146 -1.5254 1.9314
C 0.9392 -2.3065 1.5439
N 0.8261 -2.9512 0.2308
C 1.3486 -2.2311 -0.9288
C 2.8022 -1.7759 -0.9044
O 3.0641 -0.6901 -0.0271
H 1.6003 -1.1948 5.4933
H 0.4214 0.0645 5.8480
H 2.0863 0.4993 5.4837
H 0.6944 0.9289 3.4931
H 1.8205 -0.3757 3.1617
H -0.1961 -1.8917 4.0221
H -2.3902 -1.0243 3.6854
H -1.5334 0.1515 4.6939
H -2.5599 1.3576 3.0022
H -2.2917 1.0173 0.7071
H -2.8294 -0.5291 1.3911
H -0.9261 -0.9372 -0.0348
H 0.4683 1.1058 1.5250
H 0.4108 2.8661 -5.0204
H -1.1049 3.6210 -4.5014
H -1.1050 2.4481 -5.8190
H -0.6926 0.0076 -5.3774
H -0.3941 -0.5547 -3.7243
H 0.8274 0.4085 -4.5645
H -2.8723 2.2340 -3.3239
H -2.8438 1.0593 -4.6466
H -2.5712 0.5264 -2.9792
H 0.6603 3.8400 -2.7886
H -1.1381 -2.2488 1.9066
H 1.8280 -1.6812 1.6127
H 1.0556 -3.1006 2.2855
H 1.2813 -3.8515 0.2739
H 1.2296 -2.8958 -1.7876
H 0.7219 -1.3618 -1.1372
H 3.4513 -2.5989 -0.5960
H 3.0829 -1.4973 -1.9265
H 2.2421 -0.2003 0.0974